**Geometry, computed (gas phase, Å, at the energy minimum)**

39
C13H25N
H -1.307 0.165 -2.345
C 0.810 2.846 1.156
C -1.925 0.293 0.206
H -0.087 0.225 3.049
H 0.976 -2.188 -3.792
H 0.727 3.791 1.696
H 2.601 -0.071 1.579
H -1.257 2.815 0.549
H 2.268 0.778 0.079
C 1.886 0.596 1.089
N 0.166 -1.606 -3.622
H -2.334 0.110 1.203
H 2.809 2.390 1.838
H -2.216 -1.251 -2.805
H 0.858 -1.240 2.806
H 1.198 -0.199 -1.638
C -0.494 0.820 0.335
H -1.891 -1.848 -0.167
H 0.007 -2.142 0.330
C 1.821 1.928 1.824
H -0.129 1.042 -0.674
H 1.703 -1.859 0.546
C 0.959 -1.232 -1.376
C 0.537 -0.139 0.977
C 0.089 -0.603 2.365
H -2.516 1.117 -0.207
H 1.536 1.768 2.867
C -2.180 -0.929 -0.678
H -3.261 -1.002 -0.810
H -0.829 -1.189 2.304
H 1.816 -1.824 -1.708
C 0.793 -1.411 0.139
H -0.950 2.019 2.076
C -1.514 -0.869 -2.059
C -0.233 -1.685 -2.215
H -0.575 -1.951 -4.219
H -0.468 -2.716 -1.910
H 1.156 3.085 0.146
C -0.549 2.166 1.068
SMILES: C[C@]12CCCC[C@@H]1CCC[C@@H](N)CC2

30
C8H19NOSi
H -0.349 -0.279 1.445
H 2.206 -0.471 -2.572
C 0.167 0.422 0.789
C -0.180 2.490 -0.634
H -0.909 3.246 -0.929
H -0.646 -4.386 1.671
C -1.935 0.724 -0.582
H -2.631 1.454 -0.998
H -1.996 1.393 2.087
N 0.759 -1.518 -0.697
C 2.796 -0.232 -1.690
H 3.568 0.493 -1.927
H 0.892 0.964 1.399
H 1.521 -4.252 0.627
H 0.877 -2.624 2.274
H -1.174 -1.801 0.203
H 0.626 2.985 -0.092
H -1.500 0.163 -1.409
C -1.509 2.121 1.436
H 3.235 -1.152 -1.309
H -2.263 2.836 1.104
H -0.678 -2.979 -0.997
C -0.312 -2.353 -0.182
O 1.987 0.388 -0.696
H 0.245 2.054 -1.536
C 0.944 -0.347 -0.244
C -0.859 1.435 0.236
H -0.766 2.660 2.024
H -2.510 0.033 0.037
Si 0.393 -3.466 1.160
SMILES: CO/C(CC(C)(C)C)=N/C[SiH3]

30
C8H19NOSi
C 0.755 0.471 -2.895
C 0.974 -2.609 -0.315
H -1.865 -0.257 -2.435
H -1.534 -0.749 0.333
H -1.013 -1.525 1.838
H 1.829 0.840 0.904
H -1.560 2.133 1.576
H 0.369 -2.669 0.587
H 0.935 1.361 3.168
H 0.088 2.575 1.108
C 0.930 -0.222 -0.662
C -0.684 1.811 1.010
H -1.503 2.058 -2.943
C 0.153 0.614 3.023
H -0.724 0.930 3.589
H 1.310 1.203 -3.482
N 0.998 0.741 -1.486
H -1.346 0.414 -4.690
H -0.955 1.752 -0.042
Si -1.077 0.681 -3.261
H 1.071 -0.529 -3.202
H -2.205 -0.232 1.880
C 1.100 0.036 0.810
H 1.511 -0.838 1.314
C -0.192 0.468 1.542
C -1.297 -0.574 1.383
H 2.031 -2.598 -0.049
O 0.630 -1.481 -1.107
H 0.772 -3.474 -0.938
H 0.502 -0.331 3.440
SMILES: CO/C(CC(C)(C)C)=N\C[SiH3]

19
C5H10N2O2
H 0.084 -2.459 -1.754
N -0.609 -0.549 0.118
C -0.045 2.122 0.239
H -1.063 -2.306 1.080
H 0.062 4.167 -0.570
C -0.986 -1.951 0.055
H 1.408 1.446 1.568
H -1.976 -2.004 -0.394
N 0.782 1.147 0.841
C 0.573 3.217 -0.497
H -0.667 -0.018 -0.736
O 0.826 -0.888 1.864
H -0.306 -3.843 -0.730
C 0.007 -2.799 -0.722
C 0.359 -0.167 1.003
H -1.037 2.250 0.659
H 1.652 3.236 -0.575
H 0.991 -2.738 -0.260
O -0.055 2.137 -1.191
SMILES: CCNC(=O)N[C@H]1CO1

19
C4H9N3O3
O 1.533 -0.097 -1.066
H -1.617 -1.021 1.635
H -2.500 -1.721 0.458
O 2.246 1.284 2.287
C 0.402 0.313 -0.458
H -0.096 2.040 0.753
C 0.756 1.417 0.505
H -1.791 1.094 0.602
H 0.955 -2.050 -1.453
C -1.916 0.169 0.035
H -2.705 0.333 -0.696
H 2.379 -1.411 -2.327
C 1.380 -1.193 -1.969
N 1.222 0.835 1.806
H 0.724 -0.916 -2.791
N -2.348 -0.854 0.956
O 0.520 -0.030 2.307
N -0.719 -0.209 -0.709
H 1.575 2.015 0.125
SMILES: CO/C(C[N+](=O)[O-])=N/CN